## Reaction enthalpies from bond strengths (calculated, gas phase, 298.15 K, bond dissociation enthalpies in kJ/mol, machine-learned potential, ±2 kJ/mol)

NCC1COC([N+](=O)[O-])C1 + water, O -> O=[N+]([O-])C1CC(CO)CO1 + ammonia, N; broken C-N in NCC1COC([N+](=O)[O-])C1 360.0, O-H in water, O 496.4; formed C-O in O=[N+]([O-])C1CC(CO)CO1 394.7, N-H in ammonia, N 448.6; ΔH 856.4 - 843.3 = 13.1 kJ/mol

C#CCC(C)CF + ammonia, N -> C#CCC(N)CF + methane, C; broken C-C in C#CCC(C)CF 382.0, N-H in ammonia, N 448.6; formed C-N in C#CCC(N)CF 372.0, C-H in methane, C 438.0; ΔH 830.6 - 810.0 = 20.6 kJ/mol

CSCOC(=O)C(O)Br + hydrogen sulfide, S -> methanethiol, CS + O=C(OCS)C(O)Br; broken C-S in CSCOC(=O)C(O)Br 313.5, S-H in hydrogen sulfide, S 380.5; formed C-S in methanethiol, CS 311.1, S-H in O=C(OCS)C(O)Br 367.8; ΔH 694.0 - 678.9 = 15.1 kJ/mol

C#CCCCCCOC + hydrogen bromide, Br -> C#CCCCCBr + dimethyl ether, COC; broken C-C in C#CCCCCCOC 362.2, Br-H in hydrogen bromide, Br 364.7; formed C-Br in C#CCCCCBr 300.3, C-H in dimethyl ether, COC 402.0; ΔH 726.9 - 702.3 = 24.6 kJ/mol